Bond dissociation enthalpies, calculated (isolated molecules, 298.15 K, from a machine-learned potential, ±0.4 kcal/mol):

CC(=O)CN=[N+]=[N-]

| bond | radicals formed | bond dissociation enthalpy (kcal/mol) |
| --- | --- | --- |
| C-H | [CH2]C(=O)CN=[N+]=[N-] + [H] | 96.5 |
| C-C | [CH3] + [N-]=[N+]=NC[C]=O | 84.9 |
| C-H | CC(=O)[CH]N=[N+]=[N-] + [H] | 80.3 |
| C-C | C[C]=O + [CH2]N=[N+]=[N-] | 73.4 |
| C-N | [CH2]C(C)=O + [N]=[N+]=[N-] | 64.7 |

CC(=O)OCN=[N+]=[N-]

| bond | radicals formed | bond dissociation enthalpy (kcal/mol) |
| --- | --- | --- |
| C-H | [CH2]C(=O)OCN=[N+]=[N-] + [H] | 98.6 |
| C-O | C[C]=O + [N-]=[N+]=NC[O] | 98.4 |
| C-C | [CH3] + [N-]=[N+]=NCO[C]=O | 95.6 |
| C-H | CC(=O)O[CH]N=[N+]=[N-] + [H] | 93.4 |
| C-O | CC([O])=O + [CH2]N=[N+]=[N-] | 81.7 |
| C-N | [CH2]OC(C)=O + [N]=[N+]=[N-] | 73.0 |

CC(C)(C)CN=[N+]=[N-]

| bond | radicals formed | bond dissociation enthalpy (kcal/mol) |
| --- | --- | --- |
| C-H | [CH2]C(C)(C)CN=[N+]=[N-] + [H] | 102.6 |
| C-H | CC(C)(C)[CH]N=[N+]=[N-] + [H] | 91.9 |
| C-C | [CH3] + C[C](C)CN=[N+]=[N-] | 88.2 |
| C-C | C[C](C)C + [CH2]N=[N+]=[N-] | 79.6 |
| C-N | [CH2]C(C)(C)C + [N]=[N+]=[N-] | 73.6 |

CC(C)CN=[N+]=[N-]

| bond | radicals formed | bond dissociation enthalpy (kcal/mol) |
| --- | --- | --- |
| C-H | [CH2]C(C)CN=[N+]=[N-] + [H] | 102.0 |
| C-H | C[C](C)CN=[N+]=[N-] + [H] | 97.5 |
| C-H | CC(C)[CH]N=[N+]=[N-] + [H] | 91.5 |
| C-C | [CH3] + C[CH]CN=[N+]=[N-] | 89.8 |
| C-C | C[CH]C + [CH2]N=[N+]=[N-] | 80.4 |
| C-N | [CH2]C(C)C + [N]=[N+]=[N-] | 73.0 |

CN(C)CN=[N+]=[N-]

| bond | radicals formed | bond dissociation enthalpy (kcal/mol) |
| --- | --- | --- |
| C-H | [CH2]N(C)CN=[N+]=[N-] + [H] | 94.1 |
| C-H | CN(C)[CH]N=[N+]=[N-] + [H] | 89.2 |
| C-N | [CH3] + C[N]CN=[N+]=[N-] | 80.5 |
| C-N | C[N]C + [CH2]N=[N+]=[N-] | 74.1 |
| C-N | [CH2]N(C)C + [N]=[N+]=[N-] | 66.8 |

CN=[N+]=[N-]

| bond | radicals formed | bond dissociation enthalpy (kcal/mol) |
| --- | --- | --- |
| C-H | [CH2]N=[N+]=[N-] + [H] | 91.9 |
| C-N | [CH3] + [N]=[N+]=[N-] | 71.0 |

COCCN=[N+]=[N-]

| bond | radicals formed | bond dissociation enthalpy (kcal/mol) |
| --- | --- | --- |
| C-H | [CH2]OCCN=[N+]=[N-] + [H] | 96.8 |
| C-H | CO[CH]CN=[N+]=[N-] + [H] | 94.6 |
| C-H | COC[CH]N=[N+]=[N-] + [H] | 92.2 |
| C-O | C[O] + [CH2]CN=[N+]=[N-] | 87.1 |
| C-O | [CH3] + [N-]=[N+]=NCC[O] | 84.9 |
| C-C | [CH2]OC + [CH2]N=[N+]=[N-] | 78.9 |
| C-N | [CH2]COC + [N]=[N+]=[N-] | 73.3 |

COc1ccc(CN=[N+]=[N-])cc1

| bond | radicals formed | bond dissociation enthalpy (kcal/mol) |
| --- | --- | --- |
| C-H | COc1[c]cc(CN=[N+]=[N-])cc1 + [H] | 114.2 |
| C-H | COc1c[c]c(CN=[N+]=[N-])cc1 + [H] | 112.7 |
| C-O | C[O] + [N-]=[N+]=NCc1cc[c]cc1 | 102.3 |
| C-H | [CH2]Oc1ccc(CN=[N+]=[N-])cc1 + [H] | 97.9 |
| C-C | COc1cc[c]cc1 + [CH2]N=[N+]=[N-] | 95.4 |
| C-H | COc1ccc([CH]N=[N+]=[N-])cc1 + [H] | 81.1 |
| C-O | [CH3] + [N-]=[N+]=NCc1ccc([O])cc1 | 65.7 |
| C-N | [CH2]c1ccc(OC)cc1 + [N]=[N+]=[N-] | 59.8 |